Bond lengths and angles (calculated, isolated molecules, atoms numbered as in the SMILES, hydrogens last)

O=C(CCO)O/N=C\CF

bond: length (Å)
- O1=C2: 1.200
- C2-C3: 1.502
- C3-C4: 1.519
- C4-O5: 1.412
- C2-O6: 1.370
- O6-N7: 1.417
- N7=C8: 1.273
- C8-C9: 1.494
- C9-F10: 1.380

angle: value (degrees)
- O1-C2-C3: 125.1
- O1-C2-O6: 116.4
- C3-C2-O6: 118.5
- C2-C3-C4: 110.5
- C3-C4-O5: 112.3
- C2-O6-N7: 113.8
- O6-N7-C8: 108.3
- N7-C8-C9: 125.7
- C8-C9-F10: 108.5

C#C[C@H](c1ccccn1)[C@H]1CO[C@@]1(/C=N/O)N(O)C(F)F

bond: length (Å)
- C1#C2: 1.207
- C2-C3: 1.465
- C3-C4: 1.517
- C4:C5: 1.394
- C5:C6: 1.386
- C6:C7: 1.389
- C7:C8: 1.388
- C8:N9: 1.337
- C3-C10: 1.533
- C10-C11: 1.534
- C11-O12: 1.456
- O12-C13: 1.433
- C13-C14: 1.502
- C14=N15: 1.271
- N15-O16: 1.397
- C13-N17: 1.461
- N17-O18: 1.417
- N17-C19: 1.421
- C19-F20: 1.365
- C19-F21: 1.345
- N9:C4: 1.336
- C13-C10: 1.547

angle: value (degrees)
- C1-C2-C3: 178.7
- C2-C3-C4: 111.6
- C2-C3-C10: 111.6
- C4-C3-C10: 108.9
- C3-C4-C5: 121.6
- C3-C4-N9: 115.4
- C5-C4-N9: 122.9
- C4-C5-C6: 118.8
- C5-C6-C7: 118.8
- C6-C7-C8: 118.3
- C7-C8-N9: 123.6
- C8-N9-C4: 117.7
- C3-C10-C11: 113.5
- C3-C10-C13: 115.7

C1CCc2onnc2C1

bond: length (Å)
- C1-C2: 1.531
- C2-C3: 1.535
- C3-C4: 1.483
- C4:O5: 1.330
- O5:N6: 1.450
- N6:N7: 1.253
- N7:C8: 1.377
- C8-C9: 1.487
- C9-C1: 1.534
- C8:C4: 1.352

angle: value (degrees)
- C2-C1-C9: 112.2
- C1-C2-C3: 112.1
- C2-C3-C4: 107.6
- C3-C4-O5: 124.1
- C3-C4-C8: 126.5
- O5-C4-C8: 109.4
- C4-O5-N6: 105.3
- O5-N6-N7: 108.0
- N6-N7-C8: 110.7
- N7-C8-C9: 128.4
- N7-C8-C4: 106.7
- C9-C8-C4: 124.9
- C8-C9-C1: 107.8

CC#CCC(=O)NCC(N)=O

bond: length (Å)
- C1-C2: 1.460
- C2#C3: 1.207
- C3-C4: 1.460
- C4-C5: 1.522
- C5=O6: 1.225
- C5-N7: 1.344
- N7-C8: 1.450
- C8-C9: 1.527
- C9-N10: 1.352
- C9=O11: 1.217

angle: value (degrees)
- C1-C2-C3: 178.9
- C2-C3-C4: 178.0
- C3-C4-C5: 115.6
- C4-C5-O6: 120.2
- C4-C5-N7: 116.6
- O6-C5-N7: 123.2
- C5-N7-C8: 121.9
- N7-C8-C9: 112.6
- C8-C9-N10: 114.0
- C8-C9-O11: 121.7
- N10-C9-O11: 124.2